Isomers, computed (isolated molecules, 298.15 K)

C7H6ClN3 (±2 kJ/mol):

| isomer | relative enthalpy (kJ/mol) |
| --- | --- |
| Nc1nc2ccc(Cl)cc2[nH]1 | 0 |
| N#CCc1nccc(CCl)n1 | 94 |
| [N-]=[N+]=NCc1ccc(Cl)cc1 | 236 |

C13H19N3O3S (±1.3 kJ/mol):

| isomer | relative enthalpy (kJ/mol) |
| --- | --- |
| NS(=O)(=O)[C@@]12CCN[C@H](O)[C@]1(Nc1ccccc1)CC2 | 5 |
| NS(=O)(=O)[C@@]12CCN[C@@H](O)[C@@]1(Nc1ccccc1)CC2 | 89 |
| NS(=O)(=O)[C@@]12CCN[C@@H](O)[C@]1(Nc1ccccc1)CC2 | 0 |
| NS(=O)(=O)[C@@]12CCN[C@H](O)[C@@]1(Nc1ccccc1)CC2 | 85 |

C7H5F3OS (±0.9 kJ/mol):

| isomer | relative enthalpy (kJ/mol) |
| --- | --- |
| FC(F)(F)O/C=C\c1cccs1 | 0 |
| FC(F)(F)O/C=C/c1cccs1 | 5 |

C8H11NS (±0.8 kJ/mol):

| isomer | relative enthalpy (kJ/mol) |
| --- | --- |
| CN(C)/C=C\c1cccs1 | 15 |
| CN(C)/C=C/c1cccs1 | 0 |

C4H7BrO2 (±0.7 kJ/mol):

| isomer | relative enthalpy (kJ/mol) |
| --- | --- |
| OC[C@@H](O)/C=C/Br | 0 |
| OC[C@@H](O)/C=C\Br | 0 |

C9H10O3S (±1 kJ/mol):

| isomer | relative enthalpy (kJ/mol) |
| --- | --- |
| C[S@@](=O)[C@H](C=O)/C=C\c1ccco1 | 5 |
| C[S@@](=O)[C@@H](C=O)/C=C\c1ccco1 | 0 |
| C[S@@](=O)[C@@H](C=O)/C=C/c1ccco1 | 0 |
| C[S@@](=O)[C@H](C=O)/C=C/c1ccco1 | 0 |